## Reaction energies, calculated (isolated molecules, 298.15 K, ±0.03 eV)

reaction	reaction enthalpy (eV)
COC(=O)C(C)CNC(C)=O + C (methane) -> CNC(C)=O (N-methylacetamide) + COC(=O)C(C)C	0.302
C#CC1CC(C)CCC1=O + C (methane) -> C#C (acetylene) + CC1CCC(=O)C(C)C1	0.213
CN(C)COC(=O)C(O)N(C)C + C (methane) -> CC(=O)OCN(C)C + CN(C)CO	0.107
NC(=O)c1ccc(-c2ccccc2)nc1 + O (water) -> N (ammonia) + O=C(O)c1ccc(-c2ccccc2)nc1	0.008
CC(=O)NCOc1cccc(Br)c1 + ClCl (chlorine) -> O=C(CCl)NCOc1cccc(Br)c1 + Cl (hydrogen chloride)	-1.141
COC(=O)N1CCOC(C#N)C1 + ClCl (chlorine) -> COC(=O)N1CC(C#N)OCC1Cl + Cl (hydrogen chloride)	-1.356
CNc1cccc(NC(C)=O)c1 + ClCl (chlorine) -> CNc1cccc(NC(C)=O)c1Cl + Cl (hydrogen chloride)	-1.317
COC(=O)c1ccnc(C(F)(F)F)c1 + ClCl (chlorine) -> COC(=O)c1cc(Cl)nc(C(F)(F)F)c1 + Cl (hydrogen chloride)	-1.269